## Reaction enthalpies from bond strengths (computed, isolated molecules, 298.15 K, bond dissociation enthalpies in kcal/mol, machine-learned potential, ±0.6 kcal/mol)

CCC(O)C=Cc1ccncc1 + chlorine, ClCl -> chloroethane, CCCl + OC(Cl)C=Cc1ccncc1
Broken: C-C in CCC(O)C=Cc1ccncc1 67.1, Cl-Cl in chlorine, ClCl 57.8
Formed: C-Cl in chloroethane, CCCl 84.7, C-Cl in OC(Cl)C=Cc1ccncc1 63.4
ΔH = 124.9 - 148.1 = -23.2 kcal/mol